Computed conformers (gas phase, atoms numbered as in the SMILES, hydrogens last, ±0.4 kJ/mol)

CS[C@H]1NC[C@H](OCCC(C)=O)[C@@H]1C=O:

conformer	shape	energy above the lowest (kJ/mol)
1	C1-S2-C3-N4 63°; C5-C6-O7-C8 75°; C6-O7-C8-C9 -162°; O7-C8-C9-C10 67°; C8-C9-C10-C11 -163°	0.0
2	C1-S2-C3-N4 63°; C5-C6-O7-C8 85°; C6-O7-C8-C9 154°; O7-C8-C9-C10 -66°; C8-C9-C10-C11 158°	3.1
3	C1-S2-C3-N4 60°; C5-C6-O7-C8 164°; C6-O7-C8-C9 179°; O7-C8-C9-C10 -72°; C8-C9-C10-C11 152°	8.3
4	C1-S2-C3-N4 177°; C5-C6-O7-C8 140°; C6-O7-C8-C9 96°; O7-C8-C9-C10 -81°; C8-C9-C10-C11 170°	10.5
5	C1-S2-C3-N4 71°; C5-C6-O7-C8 67°; C6-O7-C8-C9 176°; O7-C8-C9-C10 179°; C8-C9-C10-C11 -177°	18.2

CS[C@H]1NC[C@@H](OCCC(C)=O)[C@H]1C=O:

conformer	shape	energy above the lowest (kJ/mol)
1	C1-S2-C3-N4 75°; C5-C6-O7-C8 -72°; C6-O7-C8-C9 156°; O7-C8-C9-C10 -65°; C8-C9-C10-C11 149°	0.0
2	C1-S2-C3-N4 71°; C5-C6-O7-C8 -77°; C6-O7-C8-C9 160°; O7-C8-C9-C10 -67°; C8-C9-C10-C11 161°	0.6
3	C1-S2-C3-N4 66°; C5-C6-O7-C8 -164°; C6-O7-C8-C9 -153°; O7-C8-C9-C10 65°; C8-C9-C10-C11 -124°	7.0
4	C1-S2-C3-N4 73°; C5-C6-O7-C8 -155°; C6-O7-C8-C9 -175°; O7-C8-C9-C10 63°; C8-C9-C10-C11 -122°	9.5
5	C1-S2-C3-N4 164°; C5-C6-O7-C8 -150°; C6-O7-C8-C9 -84°; O7-C8-C9-C10 -72°; C8-C9-C10-C11 166°	9.9

CS[C@H]1NC[C@@H](OCCC(C)=O)[C@@H]1C=O:

conformer	shape	energy above the lowest (kJ/mol)
1	C1-S2-C3-N4 -60°; C5-C6-O7-C8 -171°; C6-O7-C8-C9 -166°; O7-C8-C9-C10 70°; C8-C9-C10-C11 -160°	0.0
2	C1-S2-C3-N4 68°; C5-C6-O7-C8 -180°; C6-O7-C8-C9 56°; O7-C8-C9-C10 -88°; C8-C9-C10-C11 149°	1.0
3	C1-S2-C3-N4 71°; C5-C6-O7-C8 -77°; C6-O7-C8-C9 -151°; O7-C8-C9-C10 68°; C8-C9-C10-C11 -160°	2.2
4	C1-S2-C3-N4 63°; C5-C6-O7-C8 -168°; C6-O7-C8-C9 -180°; O7-C8-C9-C10 178°; C8-C9-C10-C11 177°	3.8
5	C1-S2-C3-N4 -65°; C5-C6-O7-C8 -176°; C6-O7-C8-C9 70°; O7-C8-C9-C10 174°; C8-C9-C10-C11 172°	10.4

CS[C@H]1NC[C@]1(N)NC(=O)[C@](Cl)(Sc1nnc[nH]1)C(=O)O:

conformer	shape	energy above the lowest (kJ/mol)
1	C1-S2-C3-N4 157°; C5-C6-N7-H29 139°; C5-C6-N8-C9 -54°; C6-N8-C9-O10 2°; N8-C9-C11-Cl12 -37°; hydrogen bond N18-H···O10 1.96 Å	0.0
2	C1-S2-C3-N4 171°; C5-C6-N7-H29 52°; C5-C6-N8-C9 74°; C6-N8-C9-O10 -2°; N8-C9-C11-Cl12 25°; hydrogen bond N18-H···O20 1.94 Å; hydrogen bond O21-H···O10 1.62 Å	1.0
3	C1-S2-C3-N4 178°; C5-C6-N7-H29 -49°; C5-C6-N8-C9 180°; C6-N8-C9-O10 -6°; N8-C9-C11-Cl12 85°; hydrogen bond N7-H···O10 2.10 Å; hydrogen bond N18-H···O20 2.25 Å; hydrogen bond O21-H···O10 1.60 Å	6.0
4	C1-S2-C3-N4 -48°; C5-C6-N7-H29 -75°; C5-C6-N8-C9 73°; C6-N8-C9-O10 -3°; N8-C9-C11-Cl12 7°	14.2
5	C1-S2-C3-N4 -35°; C5-C6-N7-H29 164°; C5-C6-N8-C9 64°; C6-N8-C9-O10 5°; N8-C9-C11-Cl12 -92°; hydrogen bond N8-H···O20 1.87 Å	14.7

CS[C@H]1NC[C@]1(N)NC(=O)[C@@](Cl)(Sc1nnc[nH]1)C(=O)O:

conformer	shape	energy above the lowest (kJ/mol)
1	C1-S2-C3-N4 152°; C5-C6-N7-H29 29°; C5-C6-N8-C9 -51°; C6-N8-C9-O10 2°; N8-C9-C11-Cl12 -98°; hydrogen bond N18-H···O20 2.13 Å; hydrogen bond O21-H···O10 1.62 Å	0.0
2	C1-S2-C3-N4 62°; C5-C6-N7-H29 48°; C5-C6-N8-C9 -168°; C6-N8-C9-O10 4°; N8-C9-C11-Cl12 -116°; hydrogen bond N8-H···N15 2.16 Å; hydrogen bond N18-H···O20 2.13 Å; hydrogen bond O21-H···O10 1.72 Å	2.2
3	C1-S2-C3-N4 169°; C5-C6-N7-H29 -180°; C5-C6-N8-C9 -163°; C6-N8-C9-O10 -2°; N8-C9-C11-Cl12 -176°; hydrogen bond N8-H···N15 1.88 Å	15.9
4	C1-S2-C3-N4 118°; C5-C6-N7-H29 162°; C5-C6-N8-C9 -115°; C6-N8-C9-O10 7°; N8-C9-C11-Cl12 -3°; hydrogen bond N18-H···O10 2.25 Å	18.2

CS[C@H]1NC[C@@]1(N)NC(=O)[C@@](Cl)(Sc1nnc[nH]1)C(=O)O:

conformer	shape	energy above the lowest (kJ/mol)
1	C1-S2-C3-N4 171°; C5-C6-N7-H29 -174°; C5-C6-N8-C9 -73°; C6-N8-C9-O10 5°; N8-C9-C11-Cl12 -95°; hydrogen bond N18-H···O20 2.13 Å; hydrogen bond O21-H···O10 1.62 Å	0.0
2	C1-S2-C3-N4 164°; C5-C6-N7-H29 62°; C5-C6-N8-C9 170°; C6-N8-C9-O10 14°; N8-C9-C11-Cl12 -115°; hydrogen bond N7-H···O10 2.19 Å; hydrogen bond N8-H···N15 2.06 Å; hydrogen bond O21-H···O10 1.68 Å	21.7
3	C1-S2-C3-N4 167°; C5-C6-N7-H29 -167°; C5-C6-N8-C9 -69°; C6-N8-C9-O10 9°; N8-C9-C11-Cl12 -71°; hydrogen bond N18-H···O20 1.97 Å	28.5
4	C1-S2-C3-N4 173°; C5-C6-N7-H29 -43°; C5-C6-N8-C9 -64°; C6-N8-C9-O10 -5°; N8-C9-C11-Cl12 -178°	36.0
5	C1-S2-C3-N4 71°; C5-C6-N7-H29 73°; C5-C6-N8-C9 -61°; C6-N8-C9-O10 -3°; N8-C9-C11-Cl12 30°; hydrogen bond N18-H···O10 1.93 Å	38.7